Calculated reaction enthalpies from bond strengths (gas phase, 298.15 K, bond dissociation enthalpies in kJ/mol, machine-learned potential, ±3 kJ/mol):

COC(=O)C1CC(C(C)(C)C)OC1=O + C -> CC + CC(C)(C)C1CC(C(=O)O)C(=O)O1: ΔH -33.4 kJ/mol
  broken: C-O in COC(=O)C1CC(C(C)(C)C)OC1=O 375.7, C-H in C 438.0
  formed: C-C in CC 376.5, O-H in CC(C)(C)C1CC(C(=O)O)C(=O)O1 470.6